## Bond dissociation enthalpies (computed, isolated molecules, 298.15 K, some bonds left out, ±0.02 eV)

### CC(=O)NCC(N)CNC(C)=O

bond,radicals formed,bond dissociation enthalpy (eV)
N-H,CC(=O)[N]CC(N)CNC(C)=O + [H],4.626
C-H,[CH2]C(=O)NCC(N)CNC(C)=O + [H],4.269
C-N,C[C]=O + CC(=O)NCC(N)C[NH],4.222
C-N,CC([NH])=O + [CH2]C(N)CNC(C)=O,4.209
N-H,CC(=O)NCC([NH])CNC(C)=O + [H],4.171
C-H,CC(=O)N[CH]C(N)CNC(C)=O + [H],4.092
C-C,[CH3] + CC(=O)NCC(N)CN[C]=O,3.849
C-H,CC(=O)NC[C](N)CNC(C)=O + [H],3.809
C-N,CC(=O)NC[CH]CNC(C)=O + [NH2],3.729
C-C,[CH2]NC(C)=O + CC(=O)NC[CH]N,3.341

### CC(C)N1CCCCC1

bond,radicals formed,bond dissociation enthalpy (eV)
C-H,[CH2]C(C)N1CCCCC1 + [H],4.402
C-H,CC(C)N1C[CH]CCC1 + [H],4.353
C-H,CC(C)N1CC[CH]CC1 + [H],4.298
C-H,C[C](C)N1CCCCC1 + [H],3.997
C-H,CC(C)N1[CH]CCCC1 + [H],3.949
C-C,[CH3] + C[CH]N1CCCCC1,3.502
C-N,C[CH]C + C1CC[N]CC1,3.397

### CS(=O)(=O)CC#CCO

bond,radicals formed,bond dissociation enthalpy (eV)
C-C,[CH2]S(C)(=O)=O + [C]#CCO,5.473
C-C,[C]#CCS(C)(=O)=O + [CH2]O,5.245
O-H,CS(=O)(=O)CC#CC[O] + [H],4.618
C-H,[CH2]S(=O)(=O)CC#CCO + [H],4.543
C-H,CS(=O)(=O)[CH]C#CCO + [H],3.941
C-H,CS(=O)(=O)CC#C[CH]O + [H],3.609
C-O,[CH2]C#CCS(C)(=O)=O + [OH],3.506
C-S,[CH3] + O=[S](=O)CC#CCO,3.170
C-S,C[S](=O)=O + [CH2]C#CCO,2.568

### CC(C)(C)N1CCOC(Cc2ccccc2)C1

bond,radicals formed,bond dissociation enthalpy (eV)
C-H,CC(C)(C)N1CCOC(Cc2cc[c]cc2)C1 + [H],4.894
C-H,CC(C)(C)N1CCOC(Cc2[c]cccc2)C1 + [H],4.879
C-H,CC(C)(C)N1CCOC(Cc2c[c]ccc2)C1 + [H],4.876
C-C,[CH2]C1CN(C(C)(C)C)CCO1 + [c]1ccccc1,4.529
C-H,[CH2]C(C)(C)N1CCOC(Cc2ccccc2)C1 + [H],4.397
C-H,CC(C)(C)N1C[CH]OC(Cc2ccccc2)C1 + [H],4.270
C-H,CC(C)(C)N1CCO[C](Cc2ccccc2)C1 + [H],4.175
C-H,CC(C)(C)N1[CH]COC(Cc2ccccc2)C1 + [H],4.026
C-H,CC(C)(C)N1[CH]C(Cc2ccccc2)OCC1 + [H],3.991
C-H,CC(C)(C)N1CCOC([CH]c2ccccc2)C1 + [H],3.953
C-C,[CH3] + C[C](C)N1CCOC(Cc2ccccc2)C1,3.521
C-C,CC(C)(C)N1C[CH]OCC1 + [CH2]c1ccccc1,3.382
C-N,C[C](C)C + c1ccc(CC2C[N]CCO2)cc1,3.320

### CN(C)C1CCCC1C(=O)OO

bond,radicals formed,bond dissociation enthalpy (eV)
C-H,CN(C)C1[CH]CCC1C(=O)OO + [H],4.266
O-H,CN(C)C1CCCC1C(=O)O[O] + [H],4.232
C-H,CN(C)C1CC[CH]C1C(=O)OO + [H],4.230
C-H,CN(C)C1C[CH]CC1C(=O)OO + [H],4.213
C-H,[CH2]N(C)C1CCCC1C(=O)OO + [H],4.021
C-H,CN(C)C1CCC[C]1C(=O)OO + [H],3.989
C-H,CN(C)[C]1CCCC1C(=O)OO + [H],3.918
C-O,CN(C)C1CCCC1[C]=O + [O]O,3.614
C-N,[CH3] + C[N]C1CCCC1C(=O)OO,3.410
C-N,C[N]C + O=C(OO)C1[CH]CCC1,3.370
O-O,CN(C)C1CCCC1C([O])=O + [OH],1.784

### OCCC#CCF

bond,radicals formed,bond dissociation enthalpy (eV)
C-C,[CH2]CO + [C]#CCF,5.504
C-C,[C]#CCCO + [CH2]F,5.326
O-H,[O]CCC#CCF + [H],4.599
C-F,[CH2]C#CCCO + [F],4.251
C-O,[OH] + [CH2]CC#CCF,4.163
C-H,O[CH]CC#CCF + [H],4.161
C-H,OC[CH]C#CCF + [H],3.929
C-H,OCCC#C[CH]F + [H],3.863
C-C,[CH2]O + [CH2]C#CCF,3.326

### O=CC(O)C(O)C1CO1

bond,radicals formed,bond dissociation enthalpy (eV)
O-H,[O]C(C=O)C(O)C1CO1 + [H],4.780
O-H,[O]C(C(O)C=O)C1CO1 + [H],4.707
C-H,O=CC(O)C(O)C1[CH]O1 + [H],4.558
C-H,O=CC(O)C(O)[C]1CO1 + [H],4.536
C-O,O=CC(O)[CH]C1CO1 + [OH],4.102
C-C,O=CC(O)[CH]O + [CH]1CO1,4.027
C-H,O=CC(O)[C](O)C1CO1 + [H],4.015
C-H,O=[C]C(O)C(O)C1CO1 + [H],4.012
C-O,O=C[CH]C(O)C1CO1 + [OH],3.891
C-C,[CH]=O + O[CH]C(O)C1CO1,3.492
C-H,O=C[C](O)C(O)C1CO1 + [H],3.474
C-C,O=C[CH]O + O[CH]C1CO1,2.846

### O=P(O)(O)OP(=O)(O)OCB(O)O

bond,radicals formed,bond dissociation enthalpy (eV)
B-O,O=P(O)(O)OP(=O)(O)OC[B]O + [OH],6.458
O-P,O=[P](O)OP(=O)(O)OCB(O)O + [OH],5.500
O-P,O=[P](OCB(O)O)OP(=O)(O)O + [OH],5.453
O-P,[O]P(=O)(O)O + O=[P](O)OCB(O)O,5.413
O-P,O=[P](O)O + [O]P(=O)(O)OCB(O)O,5.404
O-H,[O]P(=O)(OCB(O)O)OP(=O)(O)O + [H],5.254
O-H,[O]P(=O)(O)OP(=O)(O)OCB(O)O + [H],5.149
O-H,[O]B(O)COP(=O)(O)OP(=O)(O)O + [H],5.071
O-P,O=[P](O)OP(=O)(O)O + [O]CB(O)O,5.029
C-B,[CH2]OP(=O)(O)OP(=O)(O)O + O[B]O,4.704
C-H,O=P(O)(O)OP(=O)(O)O[CH]B(O)O + [H],4.107
C-O,[O]P(=O)(O)OP(=O)(O)O + [CH2]B(O)O,4.082